Calculated proton affinities (gas phase, 298.15 K, ±0.02 eV)

CC(=O)ON(CC#N)C(=O)O

| ion formed | atom | proton affinity (eV) |
| --- | --- | --- |
| CC(=O)ON(CC#N)C(O)=[OH+] | O | 8.354 |
| CC(=[OH+])ON(CC#N)C(=O)O | O | 8.303 |
| CC(=O)ON(CC#[NH+])C(=O)O | N | 8.103 |

CC(=O)ON(CF)C(=O)O

| ion formed | atom | proton affinity (eV) |
| --- | --- | --- |
| CC(=O)ON(CF)C(O)=[OH+] | O | 8.488 |
| CC(=[OH+])ON(CF)C(=O)O | O | 8.375 |

CC(C)(C)N(C(=O)O)C(=O)O

| ion formed | atom | proton affinity (eV) |
| --- | --- | --- |
| CC(C)(C)N(C(=O)O)C(O)=[OH+] | O | 8.909 |

CC(C)(C)N(C(=O)O)c1ccc(F)cc1

| ion formed | atom | proton affinity (eV) |
| --- | --- | --- |
| CC(C)(C)N(C(O)=[OH+])c1ccc(F)cc1 | O | 9.228 |